Calculated bonds broken and formed (isolated molecules, 298.15 K, bond dissociation enthalpies in kJ/mol, ±2 kJ/mol)

C=CCCOC(=O)CC(N)=O + hydrogen ([H][H]) -> ethylene (C=C) + CCOC(=O)CC(N)=O; broken C-C in C=CCCOC(=O)CC(N)=O 425, H-H in hydrogen ([H][H]) 435; formed C-H in ethylene (C=C) 462, C-H in CCOC(=O)CC(N)=O 431; ΔH 860 - 893 = -33 kJ/mol

CC(=O)Nc1csc(CO)n1 + hydrogen bromide (Br) -> CC(=O)Br + Nc1csc(CO)n1; broken C-N in CC(=O)Nc1csc(CO)n1 346, Br-H in hydrogen bromide (Br) 365; formed C-Br in CC(=O)Br 290, N-H in Nc1csc(CO)n1 370; ΔH 711 - 660 = 51 kJ/mol